Conformers, computed (gas phase, atoms numbered as in the SMILES, hydrogens last, from a machine-learned potential, ±0.4 kJ/mol)

**CN(/C=C\C(F)(F)F)CCCO**

conformer: shape | ΔE (kJ/mol)
1: C1-N2-C3-C4 -1°; C3-C4-C5-F6 169°; C1-N2-C9-C10 -72°; N2-C9-C10-C11 -61°; C9-C10-C11-O12 -57° | 0.0
2: C1-N2-C3-C4 1°; C3-C4-C5-F6 73°; C1-N2-C9-C10 75°; N2-C9-C10-C11 -178°; C9-C10-C11-O12 62° | 3.5
3: C1-N2-C3-C4 -10°; C3-C4-C5-F6 80°; C1-N2-C9-C10 99°; N2-C9-C10-C11 -57°; C9-C10-C11-O12 -56° | 4.0
4: C1-N2-C3-C4 -1°; C3-C4-C5-F6 74°; C1-N2-C9-C10 72°; N2-C9-C10-C11 177°; C9-C10-C11-O12 -62° | 4.5
5: C1-N2-C3-C4 -13°; C3-C4-C5-F6 58°; C1-N2-C9-C10 72°; N2-C9-C10-C11 59°; C9-C10-C11-O12 -73° | 4.6

**CN(/C=C\C(F)(F)F)CCF**

1: C1-N2-C3-C4 -173°; C3-C4-C5-F6 178°; C1-N2-C9-C10 78°; N2-C9-C10-F11 -70° | 0.0
2: C1-N2-C3-C4 3°; C3-C4-C5-F6 165°; C1-N2-C9-C10 -80°; N2-C9-C10-F11 66° | 2.0
3: C1-N2-C3-C4 9°; C3-C4-C5-F6 165°; C1-N2-C9-C10 81°; N2-C9-C10-F11 66° | 4.5
4: C1-N2-C3-C4 0°; C3-C4-C5-F6 173°; C1-N2-C9-C10 87°; N2-C9-C10-F11 -66° | 5.5

**CN(/C=C/C(F)(F)F)C[Si](C)(C)C**

1: C1-N2-C3-C4 -167°; C3-C4-C5-F6 -4°; C1-N2-C9-Si10 -105°; N2-C9-Si10-C11 -60° | 0.0
2: C1-N2-C3-C4 5°; C3-C4-C5-F6 125°; C1-N2-C9-Si10 76°; N2-C9-Si10-C11 177° | 0.6

**CN(/C=C/C(F)(F)F)Cc1ccccc1**

1: C1-N2-C3-C4 6°; C3-C4-C5-F6 4°; C1-N2-C9-C10 60°; N2-C9-C10-C11 47° | 0.0
2: C1-N2-C3-C4 -6°; C3-C4-C5-F6 -5°; C1-N2-C9-C10 -61°; N2-C9-C10-C11 117° | 0.2
3: C1-N2-C3-C4 -8°; C3-C4-C5-F6 118°; C1-N2-C9-C10 65°; N2-C9-C10-C11 -136° | 0.9
4: C1-N2-C3-C4 -165°; C3-C4-C5-F6 118°; C1-N2-C9-C10 67°; N2-C9-C10-C11 -133° | 5.3

**CN(/C=C/C(F)(F)F)Cc1cccs1**

1: C1-N2-C3-C4 7°; C3-C4-C5-F6 123°; C1-N2-C9-C10 60°; N2-C9-C10-C11 -119° | 0.0
2: C1-N2-C3-C4 7°; C3-C4-C5-F6 126°; C1-N2-C9-C10 64°; N2-C9-C10-C11 41° | 2.0
3: C1-N2-C3-C4 -159°; C3-C4-C5-F6 -4°; C1-N2-C9-C10 65°; N2-C9-C10-C11 -111° | 4.0
4: C1-N2-C3-C4 160°; C3-C4-C5-F6 125°; C1-N2-C9-C10 -69°; N2-C9-C10-C11 -41° | 6.5

**CN(/C=C\C(F)(F)F)Cc1cccs1**

1: C1-N2-C3-C4 4°; C3-C4-C5-F6 71°; C1-N2-C9-C10 63°; N2-C9-C10-C11 -118° | 0.0
2: C1-N2-C3-C4 -2°; C3-C4-C5-F6 50°; C1-N2-C9-C10 65°; N2-C9-C10-C11 -134° | 1.1
3: C1-N2-C3-C4 0°; C3-C4-C5-F6 -48°; C1-N2-C9-C10 72°; N2-C9-C10-C11 27° | 1.1
4: C1-N2-C3-C4 4°; C3-C4-C5-F6 -169°; C1-N2-C9-C10 73°; N2-C9-C10-C11 88° | 2.8
5: C1-N2-C3-C4 12°; C3-C4-C5-F6 44°; C1-N2-C9-C10 76°; N2-C9-C10-C11 15° | 4.2